Computed electron affinities of radicals (gas phase, 298.15 K, ±0.5 kcal/mol):

| radical | anion | electron affinity (kcal/mol) |
| --- | --- | --- |
| CCCNC(=O)[N]C | CCCNC(=O)[N-]C | 52.7 |
| CCC[N]C(=O)NC | CCC[N-]C(=O)NC | 53.7 |
| CCCNC(=O)[N]CC | CCCNC(=O)[N-]CC | 54.3 |
| CCC[N]C(=O)NCC | CCC[N-]C(=O)NCC | 54.8 |